## Geometry, calculated (isolated molecules, Å, at the energy minimum)

32
C10H17N3O2
H 2.0573 1.5120 -0.3054
C 0.7769 -0.1988 -0.4413
N -0.1930 1.6383 0.8151
C -1.3619 2.2935 1.3882
O -0.3621 -2.7021 0.6676
C -1.1894 0.9896 -1.3140
C -0.2220 1.9329 -2.0430
H -0.0866 -1.4784 2.2930
H 0.4032 1.3031 1.5613
H 1.0702 0.5147 -3.0233
N 0.0840 -4.2540 3.6790
H -1.4170 0.1218 -1.9388
C 0.5398 -3.6682 1.1549
H 1.8225 2.0657 -2.7171
H -0.6528 2.2228 -3.0021
C 0.2845 -4.0030 2.5688
N -1.1917 -0.5585 0.7097
H -1.8598 2.8978 0.6306
H -2.1325 1.4918 -1.1001
H -2.0862 1.5883 1.8057
C -0.5069 0.5113 -0.0463
H 0.5198 -0.9501 -1.1980
C 1.1633 1.3145 -2.2824
C 1.8110 0.7258 -1.0164
H 1.5715 -3.3283 1.0547
C -0.1309 -1.4149 1.2045
H -1.7957 -1.1123 0.1148
O 1.1030 -0.8857 0.7730
H -0.1108 2.8386 -1.4474
H 2.7227 0.1865 -1.2738
H -1.0313 2.9672 2.1751
H 0.4008 -4.5619 0.5534

Structure: CN[C@@]12CCCC[C@H]1O[C@H](OCC#N)N2

29
C8H18N2O
H 0.5464 1.5136 -3.5044
C 1.6423 -0.3909 -0.8430
H 2.0436 0.5863 -3.3795
H 1.3836 2.9646 -1.6163
C -1.4118 -0.3705 2.3658
C 1.8027 2.0840 -1.1272
H -1.2770 -1.9747 3.7752
H -0.1290 -2.0763 2.4378
N -2.0396 -2.6719 1.8875
C 1.0189 0.6618 -3.0130
H -2.4253 -0.0921 2.6717
C 1.0063 0.8345 -1.4957
H 1.7876 2.2591 -0.0540
H 0.4846 -0.2421 -3.3102
C -0.4641 0.9705 -1.0524
C -1.1581 -1.8281 2.6973
C -0.6478 0.9612 0.4494
N -1.2311 -0.1544 0.9503
H -0.8631 1.9150 -1.4253
H 1.6852 -0.2817 0.2413
O -0.2790 1.8834 1.1630
H -1.0430 0.1611 -1.5039
H 1.0787 -1.2975 -1.0733
H 2.8373 1.9733 -1.4565
H -1.7777 -3.6442 1.9687
H -0.7205 0.2814 2.8954
H -1.5180 -0.9006 0.3409
H 2.6611 -0.5252 -1.2082
H -2.9930 -2.5996 2.2188

Structure: CC(C)(C)CC(=O)NCCN

32
C12H16N2O2
H 0.7087 -1.9912 1.2132
H -2.1792 -0.2099 -2.8032
H 0.2790 1.3273 -4.3379
C -2.9020 0.5054 2.3891
H -0.8562 -0.3439 4.2310
C 0.8891 0.4591 -1.5624
H 2.4195 1.8036 -2.1917
H 2.2873 -0.8481 -3.6710
C 0.5075 0.3486 -3.9078
N -0.7816 0.2915 1.5442
C -1.3774 -0.0200 -2.1018
C 0.0261 0.1653 3.8437
C 2.0196 0.2082 -3.6343
C 0.4932 -1.7311 2.2484
C 2.2237 0.7282 -2.2007
C -0.5766 0.2050 0.1446
H -0.3970 -2.2699 2.5689
H -2.5079 1.5272 2.4148
H 1.1813 0.2910 2.0426
N 0.6736 0.4518 -0.2504
H 0.8727 -0.1199 4.4660
H 0.1343 -0.4058 -4.5989
C -0.0853 0.2372 -2.5305
H 3.0408 0.2420 -1.6718
H 2.6295 0.7322 -4.3667
H 1.3313 -2.0571 2.8629
O -1.9968 -0.3761 1.8834
H -2.6212 -0.2610 -0.3641
C -1.6339 -0.0437 -0.7362
H -0.1198 1.2409 3.9324
O -3.9808 0.1430 2.7399
C 0.2985 -0.2301 2.4043

Structure: CC(C)N(OC=O)c1ccc2c(n1)CCC2

17
C7H7NO2
H 1.4100 3.5835 1.0983
C 0.2385 1.4000 0.2422
C -1.0034 -3.6195 0.9205
C 0.7073 3.6834 0.2757
H -0.4610 -1.0430 0.9532
H -0.6302 -4.2610 -1.0854
H -0.2727 3.9336 0.6727
C -0.2363 -2.1916 -0.8949
H 1.0416 4.4361 -0.4282
O -0.0477 1.4437 1.4121
C 0.1974 0.1896 -0.6053
H 0.0476 -2.1098 -1.9361
O 0.6421 2.4630 -0.4711
C -0.1840 -0.9896 -0.0934
C -0.6120 -3.3995 -0.4351
N -1.3206 -3.8161 2.0175
H 0.4834 0.2972 -1.6426

Structure: COC(=O)/C=C/C=C\C#N

24
C10H10N2OS
H 3.4734 0.0403 -1.2339
H -3.2996 -2.2038 -1.9775
C -2.7314 1.2155 -0.6923
O -3.0281 -1.0445 0.6669
H -3.1724 -0.6575 -2.8591
S -3.6133 -0.3901 -0.5285
C 2.8092 0.0647 -0.3825
H 0.4713 0.1418 2.6955
C -0.7882 0.7939 0.4412
C 3.3036 -0.2574 0.8867
H -1.8089 -1.2243 -1.8381
N -1.3195 0.9918 -0.7040
H -3.0745 1.6828 -1.6138
C 4.6826 -0.6204 1.0416
C 0.6301 0.4405 0.5774
H -1.3608 0.8756 1.3675
H 1.0761 0.6592 -1.5040
C 1.1315 0.1234 1.8390
C -2.8882 -1.1983 -1.9577
C 1.4785 0.4089 -0.5334
H -3.0871 1.7839 0.1719
C 2.4640 -0.2291 1.9996
H 2.8557 -0.4824 2.9736
N 5.7962 -0.9143 1.1638

Structure: C[S@@](=O)C/N=C/c1ccc(C#N)cc1